Calculated positions (Å), relaxed positions (Å), forces (eV/Å, ±0.009) and work on the way back, half of force times distance (eV), distorted molecules. Atoms in the order of the SMILES, hydrogens last

# CC(=O)/C=N\Cc1ccncc1

C1: at (0.386, 1.911, 3.896); relaxed (0.386, 1.911, 3.896); force (0.001, 0.007, -0.012); work (0.000)
C2: at (0.438, 0.964, 2.729); relaxed (0.438, 0.964, 2.729); force (0.005, 0.016, -0.002); work (0.000)
O3: at (0.518, -0.239, 2.862); relaxed (0.518, -0.239, 2.862); force (0.002, 0.002, 0.005); work (0.000)
C4: at (0.390, 1.616, 1.371); relaxed (0.390, 1.616, 1.371); force (-0.006, -0.005, 0.011); work (0.000)
N5: at (0.277, 1.056, 0.236); relaxed (0.277, 1.056, 0.236); force (0.022, 0.011, 0.031); work (0.000)
C6: at (0.174, -0.386, 0.110); relaxed (0.174, -0.386, 0.110); force (0.017, 0.137, 0.000); work (0.000)
C7: at (-0.145, -0.799, -1.304); relaxed (-0.145, -0.799, -1.304); force (-0.275, -1.629, 0.566); work (0.000)
C8: at (-0.481, -2.184, -1.506); relaxed (-0.477, -2.125, -1.570); force (0.348, 4.729, -5.285); work (0.309)
C9: at (-0.740, -2.511, -2.876); relaxed (-0.740, -2.511, -2.876); force (0.115, -0.420, 1.625); work (0.000)
N10: at (-0.701, -1.678, -3.920); relaxed (-0.701, -1.678, -3.920); force (0.043, -0.023, 0.371); work (0.000)
C11: at (-0.388, -0.409, -3.654); relaxed (-0.388, -0.409, -3.654); force (0.014, 0.039, 0.038); work (0.000)
C12: at (-0.103, 0.076, -2.380); relaxed (-0.103, 0.076, -2.380); force (-0.066, -0.288, -0.032); work (0.000)
H13: at (1.246, 2.582, 3.864); relaxed (1.246, 2.582, 3.864); force (-0.011, -0.008, -0.002); work (0.000)
H14: at (-0.507, 2.534, 3.832); relaxed (-0.507, 2.534, 3.832); force (0.006, -0.003, 0.004); work (0.000)
H15: at (0.387, 1.354, 4.826); relaxed (0.387, 1.354, 4.826); force (0.002, -0.005, 0.005); work (0.000)
H16: at (0.453, 2.703, 1.374); relaxed (0.453, 2.703, 1.374); force (0.001, 0.016, 0.011); work (0.000)
H17: at (1.121, -0.842, 0.413); relaxed (1.121, -0.842, 0.413); force (-0.006, 0.020, -0.001); work (0.000)
H18: at (-0.574, -0.793, 0.793); relaxed (-0.574, -0.793, 0.793); force (0.008, 0.023, -0.011); work (0.000)
H19: at (-0.531, -2.853, -0.771); relaxed (-0.531, -2.853, -0.771); force (-0.191, -2.556, 2.807); work (0.000)
H20: at (-0.999, -3.539, -3.098); relaxed (-0.999, -3.539, -3.098); force (-0.023, -0.021, -0.154); work (0.000)
H21: at (-0.362, 0.260, -4.504); relaxed (-0.362, 0.260, -4.504); force (0.001, 0.005, -0.014); work (0.000)
H22: at (0.141, 1.117, -2.229); relaxed (0.141, 1.117, -2.229); force (-0.005, -0.046, 0.043); work (0.000)

Sum of the work: 0.309 eV. Energy above the relaxed shape: 0.297 eV

# CC(C)CC(=O)CCC#N

C1: at (-2.000, -1.558, 1.907); relaxed (-1.999, -1.557, 1.900); force (1.380, 0.572, -0.908); work (0.004)
C2: at (-1.539, -0.925, 0.598); relaxed (-1.564, -0.900, 0.596); force (-1.310, 1.795, -0.056); work (0.039)
C3: at (-1.509, -1.911, -0.540); relaxed (-1.502, -1.926, -0.528); force (1.250, -1.390, 1.390); work (0.023)
C4: at (-0.201, -0.224, 0.808); relaxed (-0.218, -0.213, 0.784); force (-1.047, -0.309, -1.265); work (0.022)
C5: at (0.198, 0.656, -0.337); relaxed (0.195, 0.690, -0.356); force (-1.146, 2.093, -2.556); work (0.062)
O6: at (-0.592, 1.056, -1.241); relaxed (-0.573, 1.050, -1.221); force (2.080, -1.394, 2.619); work (0.050)
C7: at (1.655, 1.184, -0.339); relaxed (1.637, 1.152, -0.349); force (-1.666, -1.409, -0.359); work (0.039)
C8: at (1.884, 2.120, -1.476); relaxed (1.919, 2.128, -1.486); force (0.959, 2.012, -0.033); work (0.025)
C9: at (3.316, 2.583, -1.476); relaxed (3.312, 2.570, -1.472); force (0.698, 0.287, 0.072); work (-0.003)
N10: at (4.442, 2.911, -1.438); relaxed (4.418, 2.905, -1.438); force (-1.761, -0.511, -0.075); work (0.023)
H11: at (-1.280, -2.299, 2.206); relaxed (-1.278, -2.317, 2.208); force (0.204, -0.534, 0.224); work (0.005)
H12: at (-2.942, -1.988, 1.772); relaxed (-2.966, -2.044, 1.784); force (-1.467, -0.841, -0.052); work (0.041)
H13: at (-2.052, -0.825, 2.676); relaxed (-2.082, -0.828, 2.707); force (-0.115, 0.612, 0.683); work (0.011)
H14: at (-2.281, -0.109, 0.313); relaxed (-2.291, -0.132, 0.323); force (0.763, -0.885, 0.383); work (0.008)
H15: at (-1.192, -1.479, -1.452); relaxed (-1.209, -1.467, -1.470); force (0.193, 0.488, -0.931); work (0.010)
H16: at (-0.767, -2.712, -0.260); relaxed (-0.783, -2.711, -0.286); force (-0.608, 0.523, -0.408); work (0.010)
H17: at (-2.456, -2.400, -0.663); relaxed (-2.473, -2.399, -0.671); force (-0.516, -0.153, -0.137); work (0.005)
H18: at (-0.243, 0.412, 1.665); relaxed (-0.230, 0.416, 1.681); force (0.058, 0.423, 0.784); work (0.007)
H19: at (0.538, -0.976, 0.966); relaxed (0.572, -0.951, 0.952); force (0.919, -0.467, 0.259); work (0.008)
H20: at (1.857, 1.619, 0.611); relaxed (1.858, 1.605, 0.619); force (0.214, 0.460, 0.759); work (0.000)
H21: at (2.263, 0.294, -0.409); relaxed (2.282, 0.273, -0.425); force (0.475, -0.225, -0.063); work (0.007)
H22: at (1.681, 1.708, -2.444); relaxed (1.704, 1.660, -2.445); force (-0.155, -0.513, -0.374); work (0.011)
H23: at (1.216, 3.013, -1.401); relaxed (1.269, 2.997, -1.410); force (0.599, -0.634, 0.046); work (0.021)

Sum of the work: 0.429 eV. Energy above the relaxed shape: 0.441 eV